**Bonds broken and formed (computed, gas phase, 298.15 K, bond dissociation enthalpies in kcal/mol, ±0.6 kcal/mol)**

CC(=O)NC1CN(C(C)(C)C)CCO1 + Cl -> CC(=O)NC1CN(C(C)(C)Cl)CCO1 + C
Broken: C-C in CC(=O)NC1CN(C(C)(C)C)CCO1 81.7, Cl-H in Cl 103.0
Formed: C-Cl in CC(=O)NC1CN(C(C)(C)Cl)CCO1 84.0, C-H in C 104.7
ΔH = 184.7 - 188.7 = -4.0 kcal/mol